# Computed conformers (isolated molecules, atoms numbered as in the SMILES, hydrogens last, ±0.004 eV)

## Clc1ccc([SiH2]OCc2cccs2)cc1

conformer: shape, relative energy (eV)
1: C4-C5-Si6-O7 72°; C5-Si6-O7-C8 79°; Si6-O7-C8-C9 -55°; O7-C8-C9-C10 115°, 0.000
2: C4-C5-Si6-O7 -120°; C5-Si6-O7-C8 59°; Si6-O7-C8-C9 -79°; O7-C8-C9-C10 113°, 0.009
3: C4-C5-Si6-O7 60°; C5-Si6-O7-C8 53°; Si6-O7-C8-C9 -82°; O7-C8-C9-C10 120°, 0.012
4: C4-C5-Si6-O7 -137°; C5-Si6-O7-C8 76°; Si6-O7-C8-C9 -57°; O7-C8-C9-C10 -77°, 0.046

## CC(=O)NCC(=O)OO

1: C1-C2-N4-C5 -180°; C2-N4-C5-C6 179°; N4-C5-C6-O7 -2°; C5-C6-O8-O9 180°; C6-O8-O9-H16 0°; hydrogen bond O9-H···O7 1.86 Å, 0.000
2: C1-C2-N4-C5 -167°; C2-N4-C5-C6 72°; N4-C5-C6-O7 16°; C5-C6-O8-O9 -177°; C6-O8-O9-H16 -3°; hydrogen bond O9-H···O7 1.86 Å, 0.005
3: C1-C2-N4-C5 172°; C2-N4-C5-C6 -77°; N4-C5-C6-O7 171°; C5-C6-O8-O9 -178°; C6-O8-O9-H16 -1°; hydrogen bond O9-H···O7 1.84 Å, 0.037
4: C1-C2-N4-C5 -174°; C2-N4-C5-C6 71°; N4-C5-C6-O7 73°; C5-C6-O8-O9 -4°; C6-O8-O9-H16 70°; hydrogen bond O9-H···O3 1.77 Å, 0.101